**Enthalpies of homolysis (computed, gas phase, 298.15 K, some bonds left out, machine-learned potential, ±0.5 kcal/mol)**

**O=C(CF)OO[N+](=O)[O-]**

bond,radicals formed,enthalpy of homolysis (kcal/mol)
C-F,[CH2]C(=O)OO[N+](=O)[O-] + [F],102.3
O-O,[O]C(=O)CF + [O][N+](=O)[O-],29.8
C-H,O=C([CH]F)OO[N+](=O)[O-] + [H],93.4
N-O,[O]OC(=O)CF + O=[N+][O-],27.5

**O=NOCC(=O)O**

bond,radicals formed,enthalpy of homolysis (kcal/mol)
N-O,[N]=O + [O]CC(=O)O,41.5
C-O,[O]N=O + [CH2]C(=O)O,52.4
C-C,[CH2]ON=O + O=[C]O,87.1
C-O,O=[C]CON=O + [OH],109.1
O-H,[O]C(=O)CON=O + [H],111.3

**CN(C)c1nnns1**

bond,radicals formed,enthalpy of homolysis (kcal/mol)
C-N,[CH3] + C[N]c1nnns1,78.7
C-N,C[N]C + [c]1nnns1,105.6
C-H,[CH2]N(C)c1nnns1 + [H],92.0

**COCC1CCC=C1O**

bond,radicals formed,enthalpy of homolysis (kcal/mol)
C-O,[CH3] + [O]CC1CCC=C1O,85.1
C-O,C[O] + [CH2]C1CCC=C1O,88.9
C-C,[CH2]OC + OC1=CCC[CH]1,75.3
C-O,COCC1[C]=CCC1 + [OH],116.3
C-H,[CH2]OCC1CCC=C1O + [H],97.2
C-H,CO[CH]C1CCC=C1O + [H],96.2
C-H,COC[C]1CCC=C1O + [H],85.0
C-H,COCC1[CH]CC=C1O + [H],97.6
C-H,COCC1C[CH]C=C1O + [H],84.9
C-H,COCC1CC[C]=C1O + [H],116.1
O-H,COCC1CCC=C1[O] + [H],82.2

**NC(C=O)C(=O)NCF**

bond,radicals formed,enthalpy of homolysis (kcal/mol)
C-N,[NH2] + O=C[CH]C(=O)NCF,79.8
C-C,N[CH]C(=O)NCF + [CH]=O,67.5
C-C,N[CH]C=O + O=[C]NCF,66.6
C-N,NC([C]=O)C=O + [NH]CF,100.5
C-N,[NH]C(=O)C(N)C=O + [CH2]F,106.0
C-F,[CH2]NC(=O)C(N)C=O + [F],108.4
N-H,[NH]C(C=O)C(=O)NCF + [H],102.4
C-H,N[C](C=O)C(=O)NCF + [H],71.7
C-H,NC([C]=O)C(=O)NCF + [H],93.6
N-H,NC(C=O)C(=O)[N]CF + [H],114.7
C-H,NC(C=O)C(=O)N[CH]F + [H],98.7

**C=CC(=C)S**

bond,radicals formed,enthalpy of homolysis (kcal/mol)
C-C,[CH]=C + C=[C]S,109.3
C-S,C=[C]C=C + [SH],76.8
C-H,[CH]=CC(=C)S + [H],110.9
C-H,C=[C]C(=C)S + [H],103.2
C-H,[CH]=C(S)C=C + [H],111.9
S-H,C=CC(=C)[S] + [H],81.7

**CC(C)CSCS**

bond,radicals formed,enthalpy of homolysis (kcal/mol)
C-C,[CH3] + C[CH]CSCS,86.9
C-C,C[CH]C + [CH2]SCS,81.8
C-S,[CH2]C(C)C + [S]CS,74.9
C-S,CC(C)C[S] + [CH2]S,67.3
C-S,[CH2]SCC(C)C + [SH],67.0
C-H,[CH2]C(C)CSCS + [H],101.7
C-H,C[C](C)CSCS + [H],95.5
C-H,CC(C)[CH]SCS + [H],94.5
C-H,CC(C)CS[CH]S + [H],89.9
S-H,CC(C)CSC[S] + [H],86.4